# Computed reaction energies (isolated molecules, 298.15 K, ±0.9 kcal/mol)

reaction,type,ΔH (kcal/mol)
CC(CCO)c1[nH]ncc1C(=O)O ⇌ CC(CC=O)c1[nH]ncc1C(=O)O + hydrogen ([H][H]),loss of hydrogen from the alcohol,18.5
CC(CCO)c1[nH]ncc1C(=O)O + methane (C) ⇌ ethane (CC) + O=C(O)c1cn[nH]c1CCCO,exchange of groups with methane,4.6
CC(CCO)c1[nH]ncc1C(=O)O ⇌ C=CC(C)c1[nH]ncc1C(=O)O + water (O),loss of water,11.4
CC(CCO)c1[nH]ncc1C(=O)O + chlorine (ClCl) ⇌ CC(CCO)c1[nH]nc(Cl)c1C(=O)O + hydrogen chloride (Cl),chlorination of the aromatic ring,-23.9
CC(CCO)c1[nH]ncc1C(=O)O + nitric acid (O[N+](=O)[O-]) ⇌ CC(CCO)c1[nH]nc([N+](=O)[O-])c1C(=O)O + water (O),nitration of the aromatic ring with nitric acid,-20.2
CC(CCO)c1[nH]ncc1C(=O)O + methylamine (CN) ⇌ CNC(=O)c1cn[nH]c1C(C)CCO + water (O),condensation of the acid with methylamine,-7.2
CC(CCO)c1[nH]ncc1C(=O)O + chlorine (ClCl) ⇌ CC(CC(O)Cl)c1[nH]ncc1C(=O)O + hydrogen chloride (Cl),chlorination of a saturated carbon,-33.4
CC(CCO)c1[nH]ncc1C(=O)O + methanol (CO) ⇌ COC(=O)c1cn[nH]c1C(C)CCO + water (O),esterification with methanol,-5.1
CC(CCO)c1c[nH]c(C#Cc2cncnn2)n1 + chlorine (ClCl) ⇌ CC(c1c[nH]c(C#Cc2cncnn2)n1)C(Cl)CO + hydrogen chloride (Cl),chlorination of a saturated carbon,-30.3
CC(CCO)c1c[nH]c(C#Cc2cncnn2)n1 + chlorine (ClCl) ⇌ CC(CCO)c1nc(C#Cc2cncnn2)[nH]c1Cl + hydrogen chloride (Cl),chlorination of the aromatic ring,-24.5
CC(CCO)c1c[nH]c(C#Cc2cncnn2)n1 + nitric acid (O[N+](=O)[O-]) ⇌ CC(CCO)c1nc(C#Cc2cncnn2)[nH]c1[N+](=O)[O-] + water (O),nitration of the aromatic ring with nitric acid,-25.0
CC(CCO)c1c[nH]c(C#Cc2cncnn2)n1 ⇌ C=CC(C)c1c[nH]c(C#Cc2cncnn2)n1 + water (O),loss of water,11.7
CC(CCO)c1c[nH]c(C#Cc2cncnn2)n1 + methane (C) ⇌ ethane (CC) + OCCCc1c[nH]c(C#Cc2cncnn2)n1,exchange of groups with methane,4.9
CC(CCO)c1c[nH]c(C#Cc2cncnn2)n1 ⇌ CC(CC=O)c1c[nH]c(C#Cc2cncnn2)n1 + hydrogen ([H][H]),loss of hydrogen from the alcohol,18.6
CC(CCO)c1c[nH]c(C#Cc2cncnn2)n1 + chlorine (ClCl) ⇌ CC(Cl)(CCO)c1c[nH]c(C#Cc2cncnn2)n1 + hydrogen chloride (Cl),chlorination of a saturated carbon,-30.2
CC(CCO)c1c[nH]c(C#Cc2cncnn2)n1 + chlorine (ClCl) ⇌ CC(CCO)c1c[nH]c(C#Cc2nncnc2Cl)n1 + hydrogen chloride (Cl),chlorination of the aromatic ring,-28.2